# Computed tautomeric equilibria (isolated molecules, 298.15 K, machine-learned potential, ±0.5 kcal/mol)

| tautomer A | tautomer B | ΔH (A to B) (kcal/mol) | ΔG (A to B) (kcal/mol) | B at equilibrium (%) |
| --- | --- | --- | --- | --- |
| CCc1cc(NC(C)=O)on1 | CC=C1C=C(NC(C)=O)ON1 | 28.5 | 28.1 | <1 |
| CCc1cc(NC(C)=O)on1 | C=C(O)N=c1cc(CC)[nH]o1 | 38.8 | 39.7 | <1 |
| CCc1cc(NC(C)=O)on1 | C=C(O)Nc1cc(CC)no1 | 23.7 | 24.1 | <1 |
| CCc1cc(NC(C)=O)on1 | CC=C1C=C(N=C(C)O)ON1 | 36.1 | 36.6 | <1 |
| N#CCNC(=O)NCBr | N#CCNC(O)=NCBr | 13.5 | 13.7 | <1 |
| N#CCNC(=O)NCBr | N#CCN=C(O)NCBr | 14.4 | 14.7 | <1 |
| CS(=O)(=O)c1cc(-c2ccc(F)cc2)[nH]n1 | CS(=O)(=O)c1cc(-c2ccc(F)cc2)n[nH]1 | -1.1 | -1.0 | 85 |
| O=C(O)c1ccc(Cc2ccccc2)nc1 | O=C(O)C1C=CC(=Cc2ccccc2)N=C1 | 27.8 | 27.7 | <1 |
| O=C(O)c1ccc(Cc2ccccc2)nc1 | OC(O)=c1ccc(=Cc2ccccc2)nc1 | 38.4 | 38.0 | <1 |
| O=C(O)c1ccc(Cc2ccccc2)nc1 | O=C(O)C1=CNC(=Cc2ccccc2)C=C1 | 13.5 | 13.6 | <1 |
| CC#Cc1cnn[nH]1 | CC#Cc1cn[nH]n1 | -2.7 | -2.6 | 99 |
| CC#Cc1cnn[nH]1 | CC#Cc1c[nH]nn1 | 0.9 | 0.9 | 18 |
| CC(=O)CNC(=O)C(N)Br | CC(=O)CN=C(O)C(N)Br | 14.3 | 15.4 | <1 |
| CC(=O)CNC(=O)C(N)Br | CC(O)=CN=C(O)C(N)Br | 17.9 | 18.8 | <1 |
| CC(=O)CNC(=O)C(N)Br | CC(=O)CNC(O)=C(N)Br | 29.9 | 30.0 | <1 |
| CC(=O)CNC(=O)C(N)Br | C=C(O)CNC(O)=C(N)Br | 36.5 | 37.6 | <1 |